Reaction enthalpies from bond strengths (calculated, isolated molecules, 298.15 K, bond dissociation enthalpies in kcal/mol, ±0.5 kcal/mol)

O=C(c1ccccc1)C1CO1 + Cl -> O=C(c1ccccc1)C1OC1Cl + [H][H]: ΔH 13.7 kcal/mol
  broken: C-H in O=C(c1ccccc1)C1CO1 104.2, Cl-H in Cl 103.0
  formed: C-Cl in O=C(c1ccccc1)C1OC1Cl 89.4, H-H in [H][H] 104.1

C[Si](C)(C)CP + CCl -> C + C[Si](C)(C)C(P)Cl: ΔH -3.2 kcal/mol
  broken: H-C in C[Si](C)(C)CP 94.1, C-Cl in CCl 83.6
  formed: H-C in C 104.7, C-Cl in C[Si](C)(C)C(P)Cl 76.2